**Calculated proton affinities (isolated molecules, 298.15 K, ±0.5 kcal/mol)**

N#CC(F)CC(F)F

ion formed: atom | proton affinity (kcal/mol)
[NH+]#CC(F)CC(F)F: N | 179.0

ClCOCC1CC1

ClC[OH+]CC1CC1: O | 188.9

COC(NF)C(=O)O

COC([NH2+]F)C(=O)O: N | 196.8
COC(NF)C(O)=[OH+]: O | 193.6
C[OH+]C(NF)C(=O)O: O | 189.1
COC(NF)C(=O)[OH2+]: O | 172.1